Isomers (computed, isolated molecules, 298.15 K, ±0.01 eV)

C11H19N

isomer	ΔH relative to the lowest isomer listed (eV)
C1C[C@@H]2CCN[C@H]3CCC[C@]23C1	1.098
C1C[C@@H]2CCN[C@@H]3CCC[C@@]23C1	0.095
C1C[C@@H]2CCN[C@H]3CCC[C@@]23C1	0.000
C1C[C@@H]2CCN[C@@H]3CCC[C@]23C1	0.123

C5H6N2O5

isomer	ΔH relative to the lowest isomer listed (eV)
CC(=O)O/C=N\C(=O)C[N+](=O)[O-]	0.000
CC(=O)O/C=N/C(=O)C[N+](=O)[O-]	0.002

C12H14OS

isomer	ΔH relative to the lowest isomer listed (eV)
c1ccc(O[C@@]23CC[C@H]2CSC3)cc1	0.673
c1ccc(O[C@@]23CC[C@@H]2CSC3)cc1	0.000